Conformers, calculated (isolated molecules, atoms numbered as in the SMILES, hydrogens last, ±0.4 kJ/mol)

CC(=O)[C@H]1CCCC[C@H](Sc2ccnc(S(C)(=O)=O)c2)CC1

| conformer | shape | relative energy (kJ/mol) |
| --- | --- | --- |
| 1 | C1-C2-C4-C5 142°; C8-C9-S10-C11 161°; C9-S10-C11-C12 172°; N14-C15-S16-C17 -43° | 0.00 |
| 2 | C1-C2-C4-C5 -79°; C8-C9-S10-C11 68°; C9-S10-C11-C12 -167°; N14-C15-S16-C17 -46° | 1.87 |
| 3 | C1-C2-C4-C5 -176°; C8-C9-S10-C11 165°; C9-S10-C11-C12 -11°; N14-C15-S16-C17 48° | 2.61 |
| 4 | C1-C2-C4-C5 46°; C8-C9-S10-C11 66°; C9-S10-C11-C12 18°; N14-C15-S16-C17 -49° | 3.21 |
| 5 | C1-C2-C4-C5 -84°; C8-C9-S10-C11 165°; C9-S10-C11-C12 171°; N14-C15-S16-C17 -44° | 7.31 |

CC(=O)[C@H]1CCCC[C@]1(SCCl)C(N)=O

| conformer | shape | relative energy (kJ/mol) |
| --- | --- | --- |
| 1 | C1-C2-C4-C5 99°; C8-C9-S10-C11 -156°; C9-S10-C11-Cl12 118°; C8-C9-C13-N14 65°; C9-C13-N14-H30 21°; C2 on C4 equatorial; S10 on C9 axial; C13 on C9 equatorial | 0.00 |
| 2 | C1-C2-C4-C5 109°; C8-C9-S10-C11 -166°; C9-S10-C11-Cl12 96°; C8-C9-C13-N14 42°; C9-C13-N14-H30 23°; C2 on C4 axial; S10 on C9 equatorial; C13 on C9 axial | 6.00 |
| 3 | C1-C2-C4-C5 148°; C8-C9-S10-C11 171°; C9-S10-C11-Cl12 60°; C8-C9-C13-N14 85°; C9-C13-N14-H30 178°; C2 on C4 equatorial; S10 on C9 axial; C13 on C9 equatorial | 10.23 |
| 4 | C1-C2-C4-C5 128°; C8-C9-S10-C11 -49°; C9-S10-C11-Cl12 -165°; C8-C9-C13-N14 138°; C9-C13-N14-H30 2°; C2 on C4 equatorial; S10 on C9 axial; C13 on C9 equatorial | 11.85 |
| 5 | C1-C2-C4-C5 -32°; C8-C9-S10-C11 -55°; C9-S10-C11-Cl12 168°; C8-C9-C13-N14 -119°; C9-C13-N14-H30 -177°; C2 on C4 equatorial; S10 on C9 axial; C13 on C9 equatorial; hydrogen bond N14-H···O3 1.86 Å | 15.41 |

CC(=O)[C@H]1CCCC[C@@]1(SCCl)C(N)=O

| conformer | shape | relative energy (kJ/mol) |
| --- | --- | --- |
| 1 | C1-C2-C4-C5 88°; C8-C9-S10-C11 -177°; C9-S10-C11-Cl12 91°; C8-C9-C13-N14 -23°; C9-C13-N14-H30 13°; C2 on C4 axial; S10 on C9 axial; C13 on C9 equatorial | 0.00 |
| 2 | C1-C2-C4-C5 92°; C8-C9-S10-C11 165°; C9-S10-C11-Cl12 169°; C8-C9-C13-N14 -34°; C9-C13-N14-H30 -1°; C2 on C4 axial; S10 on C9 axial; C13 on C9 equatorial | 13.27 |
| 3 | C1-C2-C4-C5 85°; C8-C9-S10-C11 56°; C9-S10-C11-Cl12 -94°; C8-C9-C13-N14 162°; C9-C13-N14-H30 168°; C2 on C4 axial; S10 on C9 axial; C13 on C9 equatorial | 16.02 |
| 4 | C1-C2-C4-C5 -3°; C8-C9-S10-C11 155°; C9-S10-C11-Cl12 -112°; C8-C9-C13-N14 -52°; C9-C13-N14-H30 -24°; C2 on C4 equatorial; S10 on C9 equatorial; C13 on C9 axial | 17.38 |
| 5 | C1-C2-C4-C5 87°; C8-C9-S10-C11 72°; C9-S10-C11-Cl12 96°; C8-C9-C13-N14 166°; C9-C13-N14-H30 166°; C2 on C4 axial; S10 on C9 axial; C13 on C9 equatorial | 17.66 |

CC(=O)[C@H]1CCCC[C@H]2CCCC[C@H](N(B(O)O)[C@@H]3CC[C@H]3N)[C@@H]21

| conformer | shape | relative energy (kJ/mol) |
| --- | --- | --- |
| 1 | C1-C2-C4-C5 -71°; C13-C14-N15-B16 -45°; C14-N15-B16-O17 19°; N15-B16-O17-H47 -169°; N15-B16-O18-H48 -165°; hydrogen bond N23-H···O18 2.25 Å | 0.00 |
| 2 | C1-C2-C4-C5 94°; C13-C14-N15-B16 34°; C14-N15-B16-O17 137°; N15-B16-O17-H47 173°; N15-B16-O18-H48 -8° | 7.71 |
| 3 | C1-C2-C4-C5 79°; C13-C14-N15-B16 133°; C14-N15-B16-O17 -24°; N15-B16-O17-H47 -5°; N15-B16-O18-H48 175° | 8.10 |
| 4 | C1-C2-C4-C5 -56°; C13-C14-N15-B16 -111°; C14-N15-B16-O17 -25°; N15-B16-O17-H47 169°; N15-B16-O18-H48 165° | 19.17 |
| 5 | C1-C2-C4-C5 -53°; C13-C14-N15-B16 -178°; C14-N15-B16-O17 29°; N15-B16-O17-H47 -152°; N15-B16-O18-H48 -167°; hydrogen bond N23-H···O18 2.27 Å | 38.52 |